# Conformers of Cc1ccc(C(=O)/C=C\[C@@H](O)[N+](=O)[O-])cc1 (calculated, gas phase, atoms numbered as in the SMILES, hydrogens last, from a machine-learned potential, ±0.1 kcal/mol)

{"conformer": "1", "shape": "C4-C5-C6-O7 11°; C5-C6-C8-C9 -151°; C8-C9-C10-O11 -50°; C9-C10-O11-H25 44°; C9-C10-N12-O13 -101°; hydrogen bond O11-H···O7 1.71 Å", "relative_energy_kcal_per_mol": 0.00}
{"conformer": "2", "shape": "C4-C5-C6-O7 13°; C5-C6-C8-C9 -156°; C8-C9-C10-O11 -46°; C9-C10-O11-H25 43°; C9-C10-N12-O13 77°; hydrogen bond O11-H···O7 1.70 Å", "relative_energy_kcal_per_mol": 0.02}
{"conformer": "3", "shape": "C4-C5-C6-O7 163°; C5-C6-C8-C9 160°; C8-C9-C10-O11 -12°; C9-C10-O11-H25 43°; C9-C10-N12-O13 71°; hydrogen bond O11-H···O7 1.72 Å", "relative_energy_kcal_per_mol": 0.14}
{"conformer": "4", "shape": "C4-C5-C6-O7 162°; C5-C6-C8-C9 171°; C8-C9-C10-O11 -20°; C9-C10-O11-H25 43°; C9-C10-N12-O13 -105°; hydrogen bond O11-H···O7 1.69 Å", "relative_energy_kcal_per_mol": 0.20}
{"conformer": "5", "shape": "C4-C5-C6-O7 13°; C5-C6-C8-C9 -161°; C8-C9-C10-O11 148°; C9-C10-O11-H25 172°; C9-C10-N12-O13 -162°", "relative_energy_kcal_per_mol": 1.36}